Heats of reaction, calculated (gas phase, 298.15 K, from a machine-learned potential, ±3 kJ/mol):

reaction                                                                                                            type                                                 reaction enthalpy (kJ/mol)
COC(=O)c1nnsc1NO + C (methane) -> COC=O (methyl formate) + Cc1nnsc1NO                                               exchange of groups with methane                      44
COC(=O)c1nnsc1NO + ClCl (chlorine) -> O=C(OCCl)c1nnsc1NO + Cl (hydrogen chloride)                                   chlorination of a saturated carbon                   -116
CC(C)(C)CC#CCc1ccccc1 + ClCl (chlorine) -> CC(C)(C)CC#CCc1cccc(Cl)c1 + Cl (hydrogen chloride)                       chlorination of the aromatic ring                    -122
CC(C)(C)CC#CCc1ccccc1 + O[N+](=O)[O-] (nitric acid) -> CC(C)(C)CC#CCc1cccc([N+](=O)[O-])c1 + O (water)              nitration of the aromatic ring with nitric acid      -129
CC(=O)Oc1ccc(C(=O)O)o1 + CO (methanol) -> COC(=O)c1ccc(OC(C)=O)o1 + O (water)                                       esterification with methanol                         -21
CC(=O)Oc1ccc(C(=O)O)o1 + ClCl (chlorine) -> CC(=O)Oc1oc(C(=O)O)cc1Cl + Cl (hydrogen chloride)                       chlorination of the aromatic ring                    -102
FC(F)(F)C=CC1CC1c1ccncc1 + ClCl (chlorine) -> FC(F)(F)C=CC1CC1(Cl)c1ccncc1 + Cl (hydrogen chloride)                 chlorination of a saturated carbon                   -113
FC(F)(F)C=CC1CC1c1ccncc1 + [H][H] (hydrogen) -> FC(F)(F)CCC1CC1c1ccncc1                                             hydrogenation of the C=C bond                        -134
NC1CC(Cl)C(=O)O1 + ClCl (chlorine) -> NC1CC(Cl)(Cl)C(=O)O1 + Cl (hydrogen chloride)                                 chlorination of a saturated carbon                   -105
NC1CC(Cl)C(=O)O1 + O (water) -> NC1CC(O)C(=O)O1 + Cl (hydrogen chloride)                                            exchange of chlorine for hydroxyl                    6
C#CCOCC1CC1 + ClCl (chlorine) -> C#CCOCC1CC1Cl + Cl (hydrogen chloride)                                             chlorination of a saturated carbon                   -117
C#CCOCC1CC1 + [H][H] (hydrogen) -> C#CCOCC(C)C                                                                      opening of the three-membered ring with hydrogen     -159
C=CCNC(=O)OCC(=O)OC + ClCl (chlorine) -> C=CCNC(=O)OC(Cl)C(=O)OC + Cl (hydrogen chloride)                           chlorination of a saturated carbon                   -106
C=CCNC(=O)OCC(=O)OC + BrBr (bromine) -> COC(=O)COC(=O)NCC(Br)CBr                                                    addition of bromine to the C=C bond                  -129
CSc1ccc(O)nc1 + OO (hydrogen peroxide) -> CS(=O)c1ccc(O)nc1 + O (water)                                             oxidation of the sulfur atom with hydrogen peroxide  -211
CSc1ccc(O)nc1 + ClCl (chlorine) -> CSc1ccc(O)nc1Cl + Cl (hydrogen chloride)                                         chlorination of the aromatic ring                    -124
COC(=O)c1cccc2cc(Br)[nH]c12 + O[N+](=O)[O-] (nitric acid) -> COC(=O)c1ccc([N+](=O)[O-])c2cc(Br)[nH]c12 + O (water)  nitration of the aromatic ring with nitric acid      -124
COC(=O)c1cccc2cc(Br)[nH]c12 + Cl (hydrogen chloride) -> COC(=O)c1cccc2cc(Cl)[nH]c12 + Br (hydrogen bromide)         exchange of bromine for chlorine                     4
CC(=O)CC(=O)CC(=O)CCO + CN (methylamine) -> CN=C(C)CC(=O)CC(=O)CCO + O (water)                                      imine formation with methylamine                     -9
CC(=O)CC(=O)CC(=O)CCO + C (methane) -> CC(=O)CC(C)=O (acetylacetone) + CC(=O)CCO                                    exchange of groups with methane                      6
C=CCC(N)(C#N)CCc1ccccc1 + [H][H] (hydrogen) -> CCCC(N)(C#N)CCc1ccccc1                                               hydrogenation of the C=C bond                        -122
C=CCC(N)(C#N)CCc1ccccc1 + ClCl (chlorine) -> C=CCC(N)(C#N)CCc1cccc(Cl)c1 + Cl (hydrogen chloride)                   chlorination of the aromatic ring                    -123